## Bonds broken and formed (calculated, gas phase, 298.15 K, bond dissociation enthalpies in kcal/mol, machine-learned potential, ±0.6 kcal/mol)

CC(C)C(Cl)Cc1ccccc1 + ClCl (chlorine) → ClCc1ccccc1 (chloromethylbenzene) + CC(C)C(Cl)Cl: ΔH -17.7 kcal/mol
  broken: C-C in CC(C)C(Cl)Cc1ccccc1 76.3, Cl-Cl in ClCl (chlorine) 57.8
  formed: C-Cl in ClCc1ccccc1 (chloromethylbenzene) 71.6, C-Cl in CC(C)C(Cl)Cl 80.2